Dissociation curves of Cl[P@@H]CBr and CBr, Br···Br (calculated, isolated molecules, molecules kept rigid in the shapes that they have in contact, zero with the same shapes far apart, machine-learned potential, ±0.004 eV)

distance (Å): energy (eV)
- 3.78: -0.110
- 3.98: -0.158
- 4.18: -0.170
- 4.38: -0.163
- 4.58: -0.146
- 4.88: -0.117
- 5.18: -0.090
- 5.68: -0.055
- 6.18: -0.034
- 7.18: -0.015
- 8.18: -0.007
- 10.18: -0.003